## Vibrations of O=[N+]([O-])[C@@H]1C[C@@H]1[C@H]1CO1, C5H7NO3 (computed, isolated molecules, harmonic)

Vibrational wavenumbers, cm⁻¹: 51, 68, 158, 200, 284, 319, 409, 457, 550, 668, 776, 783, 837, 856, 878, 920, 963, 988, 1046, 1082, 1104, 1131, 1137, 1162, 1176, 1197, 1245, 1292, 1331, 1366, 1414, 1464, 1500, 1540, 1607, 3112, 3158, 3172, 3181, 3208, 3246, 3258
Zero-point energy: 77.6 kcal/mol
Entropy at 298.15 K (vibrations below 60 cm^-1 counted as 60): 377.0 J/(mol K)
Rotational constants (GHz): 3.015, 1.162, 1.016